## Isomers, calculated (gas phase, 298.15 K)

### C8H13N3S (±0.5 kcal/mol)

{"isomer": "Nc1nc2c([nH]1)[C@@H](S)CCCC2", "enthalpy_above_the_lowest_of_these_kcal_per_mol": 0.0}
{"isomer": "c1snnc1CC[C@@H]1CCCN1", "enthalpy_above_the_lowest_of_these_kcal_per_mol": 35.2}

### C9H15NO4 (±0.2 kcal/mol)

{"isomer": "COC(=O)[C@@H]1CCC[C@@H](C(=O)OC)N1", "enthalpy_above_the_lowest_of_these_kcal_per_mol": 0.0}
{"isomer": "COC(=O)[C@@H]1CCC[C@H](C(=O)OC)N1", "enthalpy_above_the_lowest_of_these_kcal_per_mol": 0.4}